Geometry (computed, isolated molecules, Å, at the energy minimum)

48
C17H25N3O2S
C 3.4918 -1.9502 -1.5169
C -2.9344 -0.0951 2.1479
H -1.2886 3.2219 3.2766
H 0.9924 -3.7539 -2.8973
C 0.4123 1.4620 2.2210
C 3.5228 -4.3113 -2.4563
N -0.0679 -0.6897 1.1399
C 2.7936 -0.7877 -1.2078
C -1.8763 0.6098 3.0177
C -1.1054 1.5795 2.0921
H -1.8998 4.4563 -1.6321
H -1.2673 -0.6180 -0.5128
H -0.2606 -1.6704 -2.3773
H -2.6103 -1.1098 1.9257
C -1.7775 3.5290 -2.1888
H 3.3013 0.0480 -0.7461
S 0.5749 0.8171 -1.1139
H -2.3460 1.1959 3.8072
H -1.2151 3.5746 1.6773
H -2.3693 3.5911 -3.1011
H 4.5536 -1.9947 -1.3150
C -2.2271 2.3555 -1.3546
H -3.6061 1.6210 1.0272
H 0.7143 1.7732 3.2229
H -1.2123 -0.1142 3.4853
H -3.2852 2.4426 -1.0979
H 0.3258 -1.5508 0.7855
C 0.9127 0.0417 1.9431
H 0.8619 2.1605 1.5129
H -0.7289 3.4178 -2.4577
C -1.5577 1.2054 0.6496
H -3.3998 0.1800 0.0144
C 0.7852 -1.7573 -2.1152
H 1.8851 0.0922 1.4430
H 5.1030 -5.4632 -1.9648
O 3.0604 -5.0855 -3.2723
C -0.6620 0.0649 0.0834
H -3.9049 -0.1525 2.6375
H -2.0800 1.4210 -1.9045
O -1.4424 2.3556 -0.1679
N 4.7107 -4.5493 -1.8246
H 1.0456 -0.5117 2.8730
C 1.4334 -0.6812 -1.4981
C -2.9973 0.7309 0.8646
H 4.9242 -4.0818 -0.9645
C 2.8362 -3.0295 -2.1062
N -1.5980 2.9304 2.3575
C 1.4792 -2.9201 -2.4117

Structure: CCO[C@]12CCC[C@@]1(N)CCN[C@@H]2Sc1ccc(C(N)=O)cc1

34
C10H14BrN8P
N 3.0960 1.6267 0.5580
Br 2.1886 -2.2119 0.2839
N -1.1452 -3.3496 3.0561
C 2.3330 0.6110 1.0295
C -1.9485 2.2888 -1.0884
C -1.9068 -3.5493 1.9688
C -1.2539 -0.8241 -2.3856
H -2.5124 -4.4216 1.8085
P -0.3321 1.7130 -0.4319
N -1.4988 -0.8045 -0.9542
H -1.8186 3.3186 -1.4220
N -1.8378 -2.5477 1.1029
H -0.2052 -1.0026 -2.6302
H 1.8256 1.3337 3.0012
H -2.3395 1.6965 -1.9122
C -0.7671 -0.0540 -0.0678
H -2.6752 2.2862 -0.2775
H 1.0556 2.6729 -2.1251
N -0.9860 -1.7224 1.7098
C -0.5267 -0.4668 1.2165
N 3.6680 -0.0189 -0.6583
H 1.5432 1.0102 -1.8337
H -1.8098 -1.6884 -0.5776
C 0.6800 1.6612 -1.9700
C 0.1959 0.2703 2.2609
H -1.8446 -1.6357 -2.8023
H -0.3155 0.3812 3.2094
H -1.5738 0.0953 -2.8680
C 2.7336 -0.4399 0.2278
H 3.0794 2.5912 0.8417
C 1.4370 0.7631 2.1663
N 3.8830 1.2524 -0.4576
H 0.1386 1.3546 -2.8602
N -0.5601 -2.1896 2.8811

Structure: CN/C(=C(/C=C\c1[nH]nnc1Br)n1ncnn1)P(C)C

34
C10H14BrN8P
H -0.2191 -1.2312 -2.0377
C -1.1253 -0.1087 0.4831
H -1.4538 0.4424 -2.5357
N 2.1312 -0.2238 1.7087
C 0.6759 -0.6240 -2.0173
C 0.2094 0.1454 0.3013
C -0.6744 -1.4007 3.0682
P -1.9866 -0.7357 1.9822
H -0.0528 -2.0959 2.5060
H -1.1697 -1.9607 3.8610
N 2.2860 -1.0867 -5.2679
N -2.0256 -0.0056 -0.5405
H -0.0478 -0.6364 3.5223
H -2.9273 -0.4122 -0.3573
H 3.2998 0.3262 -2.7379
C 1.4841 -0.6916 -3.2086
C 1.8047 1.3297 3.1143
N 2.7194 -0.1661 -3.3937
C 1.2376 -1.2758 -4.4344
C -1.9198 0.9005 -1.6599
N 1.0077 0.4325 1.4473
N 2.6509 0.3376 2.7719
H -1.3158 1.7618 -1.3756
N 0.7665 1.4271 2.2969
H -1.5930 1.4262 3.0843
H 1.9140 0.6551 -0.8909
C 0.9827 0.0993 -0.9221
H -2.9188 1.2340 -1.9284
Br -0.2965 -2.1861 -4.9503
H -3.0012 0.5497 3.7448
C -2.4591 0.8167 2.8377
H -3.1344 1.3838 2.1985
N 3.1954 -0.4081 -4.6258
H 1.9559 1.9813 3.9551

Structure: CN/C(=C(\C=C\c1[nH]nnc1Br)n1ncnn1)P(C)C